Bonds broken and formed, calculated (gas phase, 298.15 K, bond dissociation enthalpies in kJ/mol, machine-learned potential, ±1.9 kJ/mol)

C#CCC1CCCO1 + [H][H] -> C1CCOC1 + C#CC
Broken: C-C in C#CCC1CCCO1 313.6, H-H in [H][H] 435.4
Formed: C-H in C1CCOC1 390.2, C-H in C#CC 382.9
ΔH = 749.0 - 773.1 = -24.1 kJ/mol